# Calculated bonds broken and formed (isolated molecules, 298.15 K, bond dissociation enthalpies in kJ/mol, ±2 kJ/mol)

C=CN1CCCCC1 + water (O) → C=C(O)N1CCCCC1 + hydrogen ([H][H]): ΔH 58.6 kJ/mol
  broken: C-H in C=CN1CCCCC1 447.3, O-H in water (O) 496.4
  formed: C-O in C=C(O)N1CCCCC1 449.7, H-H in hydrogen ([H][H]) 435.4